**Geometry (computed, isolated molecules, Å, at the energy minimum)**

20
C8H11N
C -2.059 -0.819 0.530
H -0.655 1.696 -0.329
H -2.928 -0.248 0.869
H 1.589 1.366 -1.050
H 0.501 0.907 -2.358
C 0.855 0.618 -1.367
H -0.895 -1.067 2.484
H 1.859 -0.977 -0.587
C -0.922 -0.637 1.493
C 2.247 0.954 2.166
N 1.408 -0.731 -1.459
H -2.376 -1.859 0.449
C 0.025 0.170 0.996
C 1.213 0.582 1.662
C -1.489 -0.270 -0.790
H 2.122 -0.767 -2.174
H -2.237 0.244 -1.391
H 3.145 1.274 2.632
C -0.323 0.655 -0.400
H -1.079 -1.091 -1.376

Structure: C#CC1=CCC[C@@H]1CN